Computed acidities (gas phase, 298.15 K, from a machine-learned potential, ±0.5 kcal/mol)

**CCc1cocc1C(=O)O**

ion formed: atom, deprotonation enthalpy (kcal/mol)
CCc1cocc1C(=O)[O-]: O, 340.1

**CCc1cocc1C(N)=O**

CCc1cocc1C([NH-])=O: N, 353.6

**CCc1cocc1CN**

CCc1cocc1C[NH-]: N, 390.2

**CCc1cocc1N**

CCc1cocc1[NH-]: N, 372.2

**CCc1cocc1NC(C)=O**

CCc1cocc1[N-]C(C)=O: N, 347.2
[CH2-]C(=O)Nc1cocc1CC: C, 370.1